Conformers, calculated (isolated molecules, atoms numbered as in the SMILES, hydrogens last, ±0.1 kcal/mol)

NC/C=C\Oc1ccccc1:

conformer: shape, energy above the lowest (kcal/mol)
1: H12-N1-C2-C3 -67°; N1-C2-C3-C4 128°; C3-C4-O5-C6 -146°; C4-O5-C6-C7 24°, 0.00
2: H12-N1-C2-C3 -66°; N1-C2-C3-C4 120°; C3-C4-O5-C6 149°; C4-O5-C6-C7 155°, 0.17
3: H12-N1-C2-C3 56°; N1-C2-C3-C4 -124°; C3-C4-O5-C6 151°; C4-O5-C6-C7 -27°, 0.18
4: H12-N1-C2-C3 57°; N1-C2-C3-C4 99°; C3-C4-O5-C6 151°; C4-O5-C6-C7 153°, 0.22

C=CC1CCN(SC)CC1:

1: C1-C2-C3-C4 -119°; C5-N6-S7-C8 67°; C2 on C3 equatorial; S7 on N6 equatorial, 0.00
2: C1-C2-C3-C4 122°; C5-N6-S7-C8 66°; C2 on C3 equatorial; S7 on N6 equatorial, 0.38
3: C1-C2-C3-C4 -120°; C5-N6-S7-C8 -123°; C2 on C3 equatorial; S7 on N6 equatorial, 1.14
4: C1-C2-C3-C4 0°; C5-N6-S7-C8 122°; C2 on C3 equatorial; S7 on N6 equatorial, 1.50
5: C1-C2-C3-C4 -127°; C5-N6-S7-C8 69°, 6.69